## Computed geometry of CCOc1nnn[nH]1, C3H6N4O (gas phase, Å, at the energy minimum)

14
CCOc1nnn[nH]1 C3H6N4O
C 1.6786 -1.6789 0.4338
H 1.0262 -2.4711 0.7939
O -0.1865 -0.4138 -0.3064
C -0.9017 0.6952 -0.3209
N -1.7266 2.6346 -0.0592
N -2.5346 2.0355 -0.8550
N -0.6830 1.8256 0.3018
C 0.9954 -0.3420 0.5254
H 1.9621 -1.8978 -0.5932
N -2.0295 0.7926 -1.0382
H 0.6837 -0.1031 1.5406
H 2.5786 -1.6672 1.0458
H -2.4837 0.1202 -1.6282
H 1.6210 0.4703 0.1599

Rotational constants (GHz): 7.917, 1.196, 1.053